Calculated electron affinities of radicals (isolated molecules, 298.15 K, ±0.5 kcal/mol):

radical: anion; electron affinity (kcal/mol)
[CH2]C(=O)OC(C)(C)CC(=O)OC: [CH2-]C(=O)OC(C)(C)CC(=O)OC; 44.2
COC(=O)[CH]C(C)(C)OC: COC(=O)[CH-]C(C)(C)OC; 44.9
COC(=O)[CH]C(C)(C)S: COC(=O)[CH-]C(C)(C)S; 45.6
COC(=O)[CH]C(C)(C)O: COC(=O)[CH-]C(C)(C)O; 46.2
COC(=O)[CH]C(C)(C)OC(C)=O: COC(=O)[CH-]C(C)(C)OC(C)=O; 47.1
COC(=O)CC(C)(C)[S]: COC(=O)CC(C)(C)[S-]; 53.3
COC(=O)CC(C)(C)[O]: COC(=O)CC(C)(C)[O-]; 53.7